Geometry and vibrations (calculated, isolated molecules, Å, at the energy minimum)

Fc1ccc(/C=C\[C@H]2CO2)cc1, C10H9FO

Vibrational wavenumbers, cm⁻¹: 30, 51, 104, 162, 192, 282, 321, 345, 416, 427, 458, 495, 573, 631, 669, 719, 742, 779, 828, 835, 849, 863, 891, 958, 965, 990, 991, 1034, 1097, 1114, 1123, 1161, 1180, 1185, 1218, 1260, 1269, 1288, 1319, 1334, 1375, 1437, 1473, 1529, 1553, 1633, 1656, 1691, 3109, 3150, 3154, 3176, 3184, 3196, 3204, 3216, 3217
Zero-point energy: 103.1 kcal/mol
Entropy at 298.15 K (vibrations below 60 cm^-1 counted as 60): 420.1 J/(mol K)
Rotational constants (GHz): 2.328, 0.460, 0.399

21
Fc1ccc(/C=C\[C@H]2CO2)cc1 C10H9FO
H 3.8497 -1.5098 0.4705
H -0.8081 1.6662 -0.3690
C 0.2516 -0.2550 1.1303
C 2.8420 -1.1582 0.6343
C 1.2216 -0.1401 2.1185
H 0.9926 0.2742 3.0889
C 2.5013 -0.5876 1.8474
O -2.8344 1.2545 0.0919
F 3.4413 -0.4821 2.8005
C -0.4470 -0.9521 -1.1808
C 1.8602 -1.2690 -0.3407
C -1.6844 1.1784 -0.7782
C -2.8327 2.0176 -1.1145
H -2.7669 3.0893 -0.9780
C -1.4578 -0.1144 -1.4527
H -0.3461 -1.8367 -1.7991
H -3.5295 1.6756 -1.8700
H -0.7608 0.0569 1.3460
H -2.1588 -0.3840 -2.2328
C 0.5599 -0.8039 -0.1196
H 2.1063 -1.7197 -1.2929

COC(CCC(=O)O)(OC)c1ccc(F)cc1, C12H15FO4

Vibrational wavenumbers, cm⁻¹: 29, 34, 60, 76, 100, 105, 122, 135, 162, 182, 194, 222, 247, 275, 279, 339, 381, 399, 402, 428, 466, 504, 529, 539, 592, 607, 642, 655, 665, 709, 749, 786, 835, 838, 859, 898, 931, 969, 990, 1013, 1034, 1080, 1090, 1101, 1113, 1126, 1164, 1174, 1175, 1187, 1192, 1203, 1222, 1228, 1264, 1290, 1301, 1317, 1323, 1349, 1369, 1434, 1436, 1472, 1472, 1480, 1486, 1499, 1510, 1517, 1529, 1550, 1643, 1658, 1816, 3031, 3037, 3061, 3070, 3102, 3104, 3105, 3127, 3142, 3147, 3196, 3208, 3216, 3221, 3772
Zero-point energy: 162.0 kcal/mol
Entropy at 298.15 K (vibrations below 60 cm^-1 counted as 60): 552.8 J/(mol K)
Rotational constants (GHz): 0.536, 0.316, 0.242

32
COC(CCC(=O)O)(OC)c1ccc(F)cc1 C12H15FO4
H 1.5620 2.7231 -1.7923
C -2.0585 0.0325 -0.5061
C 1.7447 1.7437 -1.3605
C 1.1907 -0.9362 1.6480
H 0.8442 -2.2121 -2.5691
C -3.3586 -0.6114 -0.8919
C 0.6633 0.0724 0.8440
H -0.9399 -0.9427 -2.0359
O -3.4880 -1.6583 -1.4708
C 0.4815 -0.1460 -0.6498
H -5.2021 -0.3473 -0.7820
H 2.4789 1.2095 -1.9628
C 1.2982 -0.7649 3.0237
O 0.4928 1.0712 -1.3620
H -0.1649 2.0480 0.8177
O 1.5478 -0.9778 -1.0453
H -2.0701 0.1705 0.5758
H 2.5440 -1.7125 -2.6325
C 1.5340 -1.3837 -2.4055
H 1.5292 -1.8543 1.1919
H 0.0287 2.3685 3.2826
C 0.2416 1.2609 1.4371
C 0.8719 0.4279 3.5774
F 0.9761 0.6012 4.9051
H 2.1377 1.8572 -0.3498
C 0.3453 1.4505 2.8104
H -2.0340 1.0307 -0.9442
H 1.2662 -0.5566 -3.0635
O -4.4139 0.1352 -0.5028
H -0.8885 -1.7739 -0.4879
C -0.8685 -0.7914 -0.9601
H 1.7081 -1.5341 3.6609

C=CCO[C@H](C=C)CN, C7H13NO

Vibrational wavenumbers, cm⁻¹: 36, 74, 90, 117, 157, 188, 227, 260, 305, 318, 404, 477, 505, 568, 605, 697, 860, 880, 942, 944, 951, 959, 1010, 1015, 1022, 1047, 1066, 1096, 1140, 1168, 1188, 1218, 1273, 1285, 1316, 1319, 1340, 1365, 1426, 1440, 1455, 1466, 1507, 1513, 1649, 1692, 1700, 2976, 2984, 3007, 3011, 3088, 3141, 3155, 3155, 3167, 3236, 3255, 3513, 3600
Zero-point energy: 120.9 kcal/mol
Entropy at 298.15 K (vibrations below 60 cm^-1 counted as 60): 425.9 J/(mol K)
Rotational constants (GHz): 1.914, 1.099, 0.768

22
C=CCO[C@H](C=C)CN C7H13NO
C 0.5795 -0.2709 -0.6857
H -2.9382 1.6709 2.7021
C -1.8244 0.0037 2.0803
H 2.2716 -2.3629 -0.1708
H 0.8694 1.6312 -1.5924
H -2.2142 -0.6416 2.8591
H -1.2924 -1.5271 0.6969
H -0.6982 1.1274 -3.4067
C 1.9046 -0.2988 0.0118
C -0.8398 -0.6420 1.1635
C 2.6255 -1.4046 0.1878
H 1.3816 0.2599 -2.5833
C 0.6002 0.6172 -1.9130
H 0.2954 -1.2846 -0.9926
H 2.2626 0.6551 0.3844
H -1.8410 1.9240 1.2294
N -0.6856 0.5292 -2.5929
H 3.5846 -1.3831 0.6844
O -0.4297 0.2642 0.1655
H -1.4108 0.8556 -1.9677
C -2.2240 1.2700 1.9983
H 0.0236 -0.9928 1.7414

CS[C@H]1CC[C@]2(S(C)(=O)=O)[C@H](CCCC[C@H]2S(C)(=O)=O)S1, C13H24O4S4

Vibrational wavenumbers, cm⁻¹: 33, 52, 68, 89, 100, 115, 118, 148, 155, 171, 175, 191, 196, 202, 223, 232, 244, 252, 259, 279, 290, 293, 310, 328, 343, 362, 371, 373, 410, 432, 452, 484, 488, 508, 514, 533, 548, 601, 618, 639, 695, 742, 747, 765, 781, 792, 815, 854, 882, 900, 908, 944, 964, 971, 974, 978, 982, 982, 990, 1010, 1022, 1044, 1070, 1086, 1108, 1118, 1129, 1155, 1160, 1165, 1195, 1208, 1224, 1254, 1262, 1265, 1290, 1294, 1296, 1324, 1336, 1340, 1348, 1352, 1355, 1358, 1360, 1378, 1384, 1390, 1401, 1403, 1416, 1448, 1453, 1458, 1472, 1473, 1490, 1492, 1494, 1495, 1499, 1512, 1519, 3009, 3025, 3033, 3036, 3039, 3042, 3059, 3064, 3067, 3068, 3071, 3072, 3082, 3092, 3100, 3128, 3133, 3136, 3149, 3168, 3169, 3170, 3196, 3202
Zero-point energy: 233.7 kcal/mol
Entropy at 298.15 K (vibrations below 60 cm^-1 counted as 60): 645.1 J/(mol K)
Rotational constants (GHz): 0.349, 0.183, 0.172

45
CS[C@H]1CC[C@]2(S(C)(=O)=O)[C@H](CCCC[C@H]2S(C)(=O)=O)S1 C13H24O4S4
C -1.4835 -1.2401 0.1916
O 2.4835 -2.8520 1.6580
H -1.2601 0.4674 -5.7673
O 0.0492 -3.1406 1.9350
H -2.9599 1.2948 1.1730
H -2.9521 -0.6388 -2.4642
H 2.1147 0.7480 1.6336
O 0.1898 1.2623 2.7201
C 2.7161 0.6068 -0.4496
C 2.0614 1.9502 -0.7920
C -2.1351 1.7622 1.6991
S -0.9140 0.5579 2.1208
H -2.4541 -0.7852 0.3914
H -1.6742 1.4659 -4.3586
H -1.4043 -2.1112 0.8313
H 0.3988 0.2056 -1.3657
H -1.6922 2.5586 1.1100
H -2.0673 -2.5220 -1.4278
H 2.0466 -0.7745 3.5808
H 0.1308 2.8962 -0.8339
O -1.5700 -0.4560 2.8980
H 0.5918 2.2801 0.7378
H -0.4217 -1.9650 -1.5436
C -1.8899 -0.5408 -2.2405
H -2.8135 0.2242 -4.9501
C -1.4332 -1.6496 -1.2749
S -1.7183 1.1130 -1.4997
H 3.7961 0.7510 -0.4109
H 0.3502 -1.2544 3.9223
S -0.9514 -0.7461 -3.7708
C 1.3274 -1.5882 3.5935
H -2.4561 2.1373 2.6697
C -1.7655 0.4779 -4.8050
H 1.6935 -2.4093 4.2066
H 2.1119 2.1031 -1.8717
H 2.5481 -0.1129 -1.2543
C 0.6099 2.0584 -0.3262
C -0.1711 0.7681 -0.6209
C 2.2677 -0.0186 0.8771
C 1.0177 -0.9225 0.7742
S 1.2014 -2.2877 1.9799
C -0.3687 -0.2321 0.5631
H 1.1471 -1.5393 -0.1246
H 3.0742 -0.6640 1.2194
H 2.6283 2.7619 -0.3334

CS[C@H]1CC[C@]2(S(C)(=O)=O)[C@@H](S(C)(=O)=O)CCCC[C@@H]2S1, C13H24O4S4

Vibrational wavenumbers, cm⁻¹: 34, 46, 66, 85, 88, 96, 116, 144, 153, 166, 177, 183, 191, 202, 217, 234, 242, 254, 264, 287, 297, 306, 315, 321, 341, 355, 370, 383, 408, 434, 457, 488, 495, 511, 514, 536, 567, 584, 617, 639, 708, 730, 742, 770, 781, 799, 810, 849, 873, 892, 920, 941, 972, 975, 978, 980, 982, 983, 991, 1004, 1006, 1066, 1069, 1093, 1107, 1118, 1135, 1152, 1157, 1178, 1194, 1206, 1226, 1243, 1262, 1272, 1291, 1294, 1299, 1321, 1343, 1347, 1352, 1358, 1359, 1361, 1374, 1378, 1387, 1390, 1406, 1411, 1420, 1451, 1458, 1469, 1473, 1480, 1486, 1492, 1495, 1496, 1504, 1508, 1513, 3023, 3036, 3041, 3042, 3043, 3055, 3059, 3062, 3063, 3070, 3071, 3073, 3089, 3096, 3100, 3108, 3120, 3130, 3148, 3159, 3166, 3173, 3192, 3200
Zero-point energy: 233.9 kcal/mol
Entropy at 298.15 K (vibrations below 60 cm^-1 counted as 60): 648.4 J/(mol K)
Rotational constants (GHz): 0.371, 0.177, 0.165

45
CS[C@H]1CC[C@]2(S(C)(=O)=O)[C@@H](S(C)(=O)=O)CCCC[C@@H]2S1 C13H24O4S4
H -2.5287 2.9881 -1.0076
H 2.5800 -1.3338 0.3065
H 1.8135 0.6016 0.4812
H -2.9398 -1.1424 2.3933
S 1.2449 0.8448 -1.7660
H 5.4386 1.4360 -2.6996
H -1.5015 1.8474 -1.8334
C 2.4479 -0.5262 -1.6973
H 3.7151 1.8339 -2.8469
H -0.8203 3.8735 0.2797
C -1.5062 -0.1842 -0.1897
C -0.4950 3.0246 -0.3243
S 4.1375 0.0066 -1.3509
H 4.3918 0.4247 -3.7110
H 1.3553 2.7548 0.7064
C 2.0664 -1.5640 -0.6296
H -0.0717 -2.3001 3.6525
S -2.7182 -1.5156 0.0607
H -2.1657 1.4329 1.1120
H -0.0051 2.0403 1.5278
S 0.0854 -0.6091 2.1441
O -2.0378 -2.7707 0.2491
C -3.6150 -1.1786 1.5458
C -2.2200 1.1557 0.0604
H 0.8851 -2.8304 2.2472
H -0.9070 -2.7795 2.1351
H 0.0622 3.4414 -1.1646
C 4.4386 1.0223 -2.8028
H -4.3086 -2.0141 1.6196
H -3.2702 0.9930 -0.1829
H 0.0688 -1.7428 -1.3699
C 0.8608 0.8181 0.0043
C -0.0517 -0.4106 0.3117
C 0.5618 -1.6511 -0.4018
C -1.7181 2.2755 -0.8526
H 0.3124 -2.5627 0.1291
H 2.4370 -2.5355 -0.9563
H -4.1597 -0.2462 1.4441
C 0.4387 2.1876 0.5425
H -1.4124 -0.2752 -1.2779
O 1.4076 -0.1935 2.5249
C -0.0210 -2.3246 2.5652
O -1.0503 0.0473 2.7425
H 2.4163 -0.9747 -2.6906
O -3.6417 -1.3844 -1.0299

CS[C@H]1CC[C@@]2(S(C)(=O)=O)[C@H](CCCC[C@H]2S(C)(=O)=O)S1, C13H24O4S4

Vibrational wavenumbers, cm⁻¹: 36, 41, 56, 70, 74, 102, 134, 140, 142, 151, 174, 183, 191, 203, 217, 235, 240, 254, 262, 274, 288, 304, 317, 338, 344, 346, 370, 395, 403, 420, 451, 466, 494, 500, 515, 533, 556, 598, 665, 674, 725, 737, 757, 775, 783, 800, 824, 844, 867, 907, 921, 933, 944, 971, 976, 980, 982, 983, 988, 992, 1017, 1040, 1058, 1085, 1108, 1120, 1133, 1155, 1160, 1174, 1195, 1206, 1215, 1231, 1272, 1277, 1286, 1307, 1315, 1320, 1332, 1344, 1350, 1352, 1357, 1360, 1379, 1386, 1391, 1399, 1404, 1407, 1414, 1454, 1459, 1469, 1470, 1473, 1491, 1493, 1499, 1500, 1503, 1511, 1518, 3018, 3039, 3044, 3048, 3049, 3051, 3059, 3061, 3064, 3067, 3069, 3075, 3082, 3100, 3103, 3106, 3120, 3122, 3140, 3153, 3166, 3167, 3199, 3208
Zero-point energy: 233.8 kcal/mol
Entropy at 298.15 K (vibrations below 60 cm^-1 counted as 60): 652.8 J/(mol K)
Rotational constants (GHz): 0.340, 0.181, 0.163

45
CS[C@H]1CC[C@@]2(S(C)(=O)=O)[C@H](CCCC[C@H]2S(C)(=O)=O)S1 C13H24O4S4
H 0.8848 -1.8505 0.4773
H 2.0479 -0.1563 3.3760
C -1.5000 -0.4614 1.0989
C 0.2987 1.1620 -2.1167
H -1.9311 -1.5839 2.8427
C 1.7508 0.9289 -1.7434
C -1.0347 -1.3589 2.2690
C -0.6773 0.9017 -0.9634
H -0.7025 -2.3019 1.8338
C 0.0121 -0.7989 3.2309
H 0.1744 2.2061 -2.4134
H -0.5349 1.7031 -0.2394
H -1.1717 -1.0102 -3.3876
C -0.5747 -0.4242 -0.1841
H 1.8504 -1.6755 2.5252
C 4.4093 1.2985 -2.3627
H -3.9327 0.8617 0.3116
H 0.9483 1.0076 1.4044
S -1.3891 -1.7846 -1.1644
H 2.0440 1.5699 -0.9082
H 0.2529 -1.9893 -2.8749
H -3.9528 2.3611 1.2809
H -1.6931 0.9918 -1.3497
C 0.8776 -0.8025 0.1768
H -0.3135 0.1743 3.5982
S -2.1098 1.0996 1.8074
H 5.1376 1.5302 -3.1357
C -3.3394 1.6959 0.6771
O -2.8219 0.7106 2.9909
H 4.6260 0.3191 -1.9451
H -2.8761 2.2408 -0.1361
H -1.3304 -2.7717 -3.1972
C 1.4659 0.0507 1.3218
C 1.4153 -0.6804 2.6578
O -2.7810 -1.4165 -1.2653
S 1.9837 -0.8005 -1.2666
O -1.0708 2.0897 1.9120
S 2.7935 1.3146 -3.1593
H 0.0381 -1.4574 4.1007
C -0.8236 -1.8771 -2.8373
H 4.4592 2.0586 -1.5861
H -2.4572 -0.8778 0.7790
H 2.5062 0.2652 1.0782
O -1.0307 -3.0192 -0.5212
H 0.0725 0.5570 -2.9927